Enthalpies of isomers (calculated, gas phase, 298.15 K)

C10H13NO (±0.9 kJ/mol)

| isomer | ΔH relative to the lowest isomer listed (kJ/mol) |
| --- | --- |
| C/N=C(/CCO)c1ccccc1 | 0.0 |
| C/N=C(\CCO)c1ccccc1 | 10.4 |

C11H12F2O2 (±3 kJ/mol)

| isomer | ΔH relative to the lowest isomer listed (kJ/mol) |
| --- | --- |
| Cc1ccc(C[C@H](C(=O)O)C(F)F)cc1 | 0.0 |
| O=C(O)[C@H](Cc1ccccc1)CC(F)F | 0.7 |
| Cc1ccc(COC(=O)CC(F)F)cc1 | 39.1 |
| O=C(CCc1ccccc1)OCC(F)F | 48.8 |
| Cc1ccc([C@H](O)C(=O)CC(F)F)cc1 | 72.8 |
| O=C(CC(F)F)C[C@H](O)c1ccccc1 | 79.3 |
| OCc1cc(F)cc2c1[C@](F)(CO)CC2 | 90.5 |
| O=C(CCF)C[C@H](O)c1ccc(F)cc1 | 108.1 |
| O=CC[C@H](CC(F)F)Oc1ccccc1 | 132.2 |
| O=CC[C@H](COc1ccccc1)C(F)F | 132.4 |
| COc1ccc(/C=C/OCC(F)F)cc1 | 212.5 |
| COc1ccc(CO/C=C/C(F)F)cc1 | 214.4 |

C8H10O2S (±0.9 kJ/mol)

| isomer | ΔH relative to the lowest isomer listed (kJ/mol) |
| --- | --- |
| C#C/C=C\O[C@H](C=C)[S@](C)=O | 0.0 |
| C#C/C=C\O[C@H](C=C)[S@@](C)=O | 2.9 |
| C#C/C=C/O[C@H](C=C)[S@](C)=O | 4.7 |
| C#C/C=C/O[C@H](C=C)[S@@](C)=O | 6.6 |

C9H17NO3Si (±1 kJ/mol)

| isomer | ΔH relative to the lowest isomer listed (kJ/mol) |
| --- | --- |
| CC(=O)NCOC(=O)/C=C/[Si](C)(C)C | 0.0 |
| CC(=O)NCOC(=O)/C=C\[Si](C)(C)C | 3.9 |

C4H5NO3S (±0.8 kJ/mol)

| isomer | ΔH relative to the lowest isomer listed (kJ/mol) |
| --- | --- |
| CS(=O)(=O)O/C=C\C#N | 0.0 |
| CS(=O)(=O)O/C=C/C#N | 0.4 |

C3H8OSi (±0.6 kJ/mol)

| isomer | ΔH relative to the lowest isomer listed (kJ/mol) |
| --- | --- |
| O[C@H]1C[C@H]1[SiH3] | 0.0 |
| O[C@H]1C[C@@H]1[SiH3] | 0.7 |